**Reaction thermochemistry (computed, gas phase, 298.15 K, from a machine-learned potential, ±3 kJ/mol)**

reaction: heat of reaction (kJ/mol) | Gibbs energy of reaction (kJ/mol)
- Cc1c([N+](=O)[O-])ncc(Cl)c1S(N)(=O)=O + hydrogen chloride (Cl) ⇌ Cc1c(S(N)(=O)=O)ccnc1[N+](=O)[O-] + chlorine (ClCl): 90 | 87
- Cc1c(S(N)(=O)=O)cc(Cl)nc1[N+](=O)[O-] + hydrogen chloride (Cl) ⇌ Cc1c(S(N)(=O)=O)ccnc1[N+](=O)[O-] + chlorine (ClCl): 118 | 116
- CCN(C)C1CC=CCC1 ⇌ C=CN(C)CC + 1,3-butadiene (C=CC=C): 135 | 73
- CCN(C)C(C)Cl ⇌ C=CN(C)CC + hydrogen chloride (Cl): 70 | 25